## Computed conformers (isolated molecules, atoms numbered as in the SMILES, hydrogens last, ±0.1 kcal/mol)

### CC(=O)N[C@H]1CCC[C@]1(Cl)/C(N)=C\c1ccnc(/C=N\O)c1

| conformer | shape | energy above the lowest (kcal/mol) |
| --- | --- | --- |
| 1 | C1-C2-N4-C5 178°; C2-N4-C5-C6 136°; C8-C9-C11-N12 -81°; C9-C11-N12-H34 -58°; C11-C13-C14-C15 -57°; hydrogen bond N12-H···O3 1.95 Å | 0.00 |
| 2 | C1-C2-N4-C5 -179°; C2-N4-C5-C6 127°; C8-C9-C11-N12 -146°; C9-C11-N12-H34 177°; C11-C13-C14-C15 57°; hydrogen bond N12-H···O3 1.99 Å | 0.31 |
| 3 | C1-C2-N4-C5 179°; C2-N4-C5-C6 119°; C8-C9-C11-N12 119°; C9-C11-N12-H34 166°; C11-C13-C14-C15 -94°; hydrogen bond O21-H···N17 1.74 Å | 2.23 |
| 4 | C1-C2-N4-C5 -171°; C2-N4-C5-C6 87°; C8-C9-C11-N12 -156°; C9-C11-N12-H34 171°; C11-C13-C14-C15 54° | 2.74 |
| 5 | C1-C2-N4-C5 -176°; C2-N4-C5-C6 76°; C8-C9-C11-N12 14°; C9-C11-N12-H34 38°; C11-C13-C14-C15 -83°; hydrogen bond O21-H···N17 1.74 Å | 3.05 |

### CC(=O)N[C@H]1CCC[C@@]1(NO)C(=O)NC1CCNCC1

| conformer | shape | energy above the lowest (kcal/mol) |
| --- | --- | --- |
| 1 | C1-C2-N4-C5 175°; C2-N4-C5-C6 170°; C8-C9-N10-O11 -52°; C9-N10-O11-H33 126°; C8-C9-C12-O13 68°; N14 on C15 axial; hydrogen bond N10-H···O3 2.07 Å | 0.00 |
| 2 | C1-C2-N4-C5 175°; C2-N4-C5-C6 172°; C8-C9-N10-O11 -56°; C9-N10-O11-H33 124°; C8-C9-C12-O13 74°; N14 on C15 equatorial; hydrogen bond N10-H···O3 2.03 Å | 0.71 |
| 3 | C1-C2-N4-C5 -168°; C2-N4-C5-C6 91°; C8-C9-N10-O11 -176°; C9-N10-O11-H33 44°; C8-C9-C12-O13 94°; N14 on C15 equatorial; hydrogen bond N4-H···O13 2.16 Å | 2.32 |
| 4 | C1-C2-N4-C5 174°; C2-N4-C5-C6 -35°; C8-C9-N10-O11 -180°; C9-N10-O11-H33 -66°; C8-C9-C12-O13 -113°; N14 on C15 equatorial; hydrogen bond O11-H···O13 1.94 Å; hydrogen bond N14-H···O3 1.94 Å | 2.44 |

### CC(=O)N[C@H]1CCC[C@@]1(O)S(N)(=O)=O

| conformer | shape | energy above the lowest (kcal/mol) |
| --- | --- | --- |
| 1 | C1-C2-N4-C5 173°; C2-N4-C5-C6 175°; C8-C9-O10-H26 -150°; C8-C9-S11-N12 -59°; C9-S11-N12-H27 132°; hydrogen bond O10-H···O3 1.81 Å | 0.00 |
| 2 | C1-C2-N4-C5 -173°; C2-N4-C5-C6 166°; C8-C9-O10-H26 -144°; C8-C9-S11-N12 -159°; C9-S11-N12-H27 -68°; hydrogen bond O10-H···O3 1.83 Å | 0.83 |
| 3 | C1-C2-N4-C5 173°; C2-N4-C5-C6 157°; C8-C9-O10-H26 75°; C8-C9-S11-N12 174°; C9-S11-N12-H27 135°; hydrogen bond N12-H···O3 1.93 Å | 1.40 |
| 4 | C1-C2-N4-C5 -175°; C2-N4-C5-C6 89°; C8-C9-O10-H26 -158°; C8-C9-S11-N12 -73°; C9-S11-N12-H27 76°; hydrogen bond N4-H···O13 2.09 Å | 3.40 |

### CC(=O)N[C@H]1CCC[C@H]1C(=O)N[C@H]1CCC[C@H]2CCCCCC[C@H]21

| conformer | shape | energy above the lowest (kcal/mol) |
| --- | --- | --- |
| 1 | C1-C2-N4-C5 174°; C2-N4-C5-C6 77°; C8-C9-C10-O11 50°; C9-C10-N12-C13 -180°; C10-N12-C13-C14 160°; N12 on C13 equatorial; C18 on C17 equatorial; C23 on C24 axial; hydrogen bond N4-H···O11 2.02 Å | 0.00 |
| 2 | C1-C2-N4-C5 -178°; C2-N4-C5-C6 109°; C8-C9-C10-O11 76°; C9-C10-N12-C13 174°; C10-N12-C13-C14 134°; N12 on C13 axial; C18 on C17 axial; C23 on C24 equatorial; hydrogen bond N4-H···O11 2.14 Å | 2.32 |
| 3 | C1-C2-N4-C5 175°; C2-N4-C5-C6 76°; C8-C9-C10-O11 53°; C9-C10-N12-C13 178°; C10-N12-C13-C14 161°; N12 on C13 equatorial; C18 on C17 equatorial; C23 on C24 axial; hydrogen bond N4-H···O11 2.00 Å | 3.80 |
| 4 | C1-C2-N4-C5 -1°; C2-N4-C5-C6 135°; C8-C9-C10-O11 170°; C9-C10-N12-C13 -178°; C10-N12-C13-C14 153°; N12 on C13 equatorial; C18 on C17 equatorial; C23 on C24 axial | 3.90 |
| 5 | C1-C2-N4-C5 -15°; C2-N4-C5-C6 159°; C8-C9-C10-O11 -155°; C9-C10-N12-C13 169°; C10-N12-C13-C14 88°; N12 on C13 equatorial; C18 on C17 equatorial; C23 on C24 axial | 4.09 |